Calculated enthalpies of homolysis of CC(C)CC(C)O (gas phase, 298.15 K, ±0.019 eV)

| bond | radicals formed | enthalpy of homolysis (eV) |
| --- | --- | --- |
| C-C | [CH3] (methyl radical) + C[CH]CC(C)O | 3.780 |
| C-C | C[CH]C (isopropyl radical) + [CH2]C(C)O | 3.812 |
| C-C | [CH2]C(C)C + C[CH]O | 3.729 |
| C-C | CC(C)C[CH]O + [CH3] (methyl radical) | 3.761 |
| C-O | C[CH]CC(C)C + [OH] (hydroxyl radical) | 4.126 |
| C-H | [CH2]C(C)CC(C)O + [H] (hydrogen atom) | 4.408 |
| C-H | C[C](C)CC(C)O + [H] (hydrogen atom) | 4.191 |
| C-H | CC(C)[CH]C(C)O + [H] (hydrogen atom) | 4.331 |
| C-H | C[C](O)CC(C)C + [H] (hydrogen atom) | 4.064 |
| C-H | [CH2]C(O)CC(C)C + [H] (hydrogen atom) | 4.426 |
| O-H | CC(C)CC(C)[O] + [H] (hydrogen atom) | 4.596 |